# Computed tautomeric equilibria (isolated molecules, 298.15 K, ±0.5 kcal/mol)

tautomer A              tautomer B              ΔH (A to B) (kcal/mol)  ΔG (A to B) (kcal/mol)  B at equilibrium (%)
NCCNC(=O)C[N+](=O)[O-]  NCCNC(=O)C=[N+]([O-])O  8.2                     8.5                     <1
NCCNC(=O)C[N+](=O)[O-]  NCCN=C(O)C=[N+]([O-])O  20.0                    20.6                    <1
NCCNC(=O)C[N+](=O)[O-]  NCCNC(O)=C=[N+]([O-])O  57.1                    58.2                    <1
NCCNC(=O)C[N+](=O)[O-]  NCCNC(O)=C[N+](=O)[O-]  7.6                     8.8                     <1
NCCNC(=O)Cc1ccccc1      NCCN=C(O)Cc1ccccc1      12.2                    13.3                    <1
NCCNC(=O)Cc1ccccc1      NCCNC(O)=Cc1ccccc1      20.0                    21.1                    <1
NCCNC(=O)Cc1ccco1       NCCN=C(O)Cc1ccco1       15.0                    15.3                    <1
NCCNC(=O)Cc1ccco1       NCCNC(O)=Cc1ccco1       16.7                    17.3                    <1
NCNC(=O)CC(=O)O         NCNC(O)=CC(=O)O         7.2                     8.1                     <1
NCNC(=O)CC(=O)O         NCN=C(O)C=C(O)O         20.5                    22.1                    <1
NCNC(=O)CC(=O)O         NCNC(=O)C=C(O)O         9.8                     10.4                    <1
NCNC(=O)CC(=O)O         NCN=C(O)CC(=O)O         13.4                    13.7                    <1
NCNC(=O)CCO             NCN=C(O)CCO             13.6                    14.2                    <1
NCNC(=O)CCO             NCNC(O)=CCO             24.6                    24.8                    <1
NCNC(=O)CCc1ccccc1      NCN=C(O)CCc1ccccc1      14.0                    13.8                    <1
NCNC(=O)CCc1ccccc1      NCNC(O)=CCc1ccccc1      25.4                    25.5                    <1
NCNC(=O)CN[N+](=O)[O-]  NCN=C(O)CN[N+](=O)[O-]  10.4                    11.0                    <1
NCNC(=O)CN[N+](=O)[O-]  NCNC(O)=CN[N+](=O)[O-]  22.2                    22.8                    <1
NCNC(=O)CO              NCNC(O)C=O              19.0                    19.4                    <1
NCNC(=O)CO              NCN=C(O)CO              11.1                    12.1                    <1
NCNC(=O)CO              NCNC(O)=CO              26.8                    27.6                    <1